# Bonds broken and formed, computed (isolated molecules, 298.15 K, bond dissociation enthalpies in kcal/mol, ±0.5 kcal/mol)

ClC1CCNC1 + Br -> ClC1CCNC1Br + [H][H]
Broken: C-H in ClC1CCNC1 85.8, Br-H in Br 87.2
Formed: C-Br in ClC1CCNC1Br 63.5, H-H in [H][H] 104.1
ΔH = 173.0 - 167.6 = 5.4 kcal/mol

CN=C(C)Cl + OO -> CO + CC(Cl)=NO
Broken: C-N in CN=C(C)Cl 79.8, O-O in OO 50.1
Formed: C-O in CO 91.8, N-O in CC(Cl)=NO 62.8
ΔH = 129.9 - 154.6 = -24.7 kcal/mol

N#CC=CP + F -> FC=CP + C#N
Broken: C-C in N#CC=CP 130.5, F-H in F 136.3
Formed: C-F in FC=CP 122.7, C-H in C#N 126.3
ΔH = 266.8 - 249.0 = 17.8 kcal/mol

COCC(N)CF + BrBr -> COCC(Br)CF + NBr
Broken: C-N in COCC(N)CF 88.8, Br-Br in BrBr 46.0
Formed: C-Br in COCC(Br)CF 71.2, N-Br in NBr 52.1
ΔH = 134.8 - 123.3 = 11.5 kcal/mol

O=C(O)CC(=O)NO + S -> O=C(O)CC(=O)S + NO
Broken: C-N in O=C(O)CC(=O)NO 81.2, S-H in S 90.9
Formed: C-S in O=C(O)CC(=O)S 73.8, N-H in NO 84.8
ΔH = 172.1 - 158.6 = 13.5 kcal/mol

CCCCCCN(C)C + Cl -> CCl + CCCCCN(C)C
Broken: C-C in CCCCCCN(C)C 89.4, Cl-H in Cl 103.0
Formed: C-Cl in CCl 83.6, C-H in CCCCCN(C)C 101.4
ΔH = 192.4 - 185.0 = 7.4 kcal/mol